# Bonds broken and formed (computed, isolated molecules, 298.15 K, bond dissociation enthalpies in kJ/mol, ±1.9 kJ/mol)

C=COCC#CC + hydrogen sulfide, S -> methanethiol, CS + C#CCOC=C; broken C-C in C=COCC#CC 528, S-H in hydrogen sulfide, S 380; formed C-S in methanethiol, CS 311, C-H in C#CCOC=C 558; ΔH 908 - 869 = 39 kJ/mol